**Isomers (computed, isolated molecules, 298.15 K, ±0.8 kJ/mol)**

C6H10FNO:

{"isomer": "CC(C)[C@H]1C(=O)N[C@@H]1F", "delta_h_relative_to_the_lowest_isomer_listed_kj_per_mol": 0.0}
{"isomer": "CC(C)[C@H]1C(=O)N[C@H]1F", "delta_h_relative_to_the_lowest_isomer_listed_kj_per_mol": 1.0}

C6H8F2O2:

{"isomer": "CC(=O)O/C=C\\CC(F)F", "delta_h_relative_to_the_lowest_isomer_listed_kj_per_mol": 0.0}
{"isomer": "CC(=O)O/C=C/CC(F)F", "delta_h_relative_to_the_lowest_isomer_listed_kj_per_mol": 1.5}